# Car of single atoms of F and Li, Li13F13, computed

Start (Å):
F (-5.86, -0.01, 0.01); Li (-4.19, 0.10, 0.09); F (-2.46, 0.11, -0.03); Li (-0.82, 0.03, 0.01); F (1.02, 0.05, -0.01); Li (2.84, -0.08, -0.12); F (4.51, 0.09, -0.00); Li (5.95, 0.36, 0.05); F (6.01, 2.11, -0.07); Li (4.50, 2.39, -0.04); F (2.91, 2.60, 0.04); Li (2.05, 4.30, -0.08); F (0.74, 4.88, 0.10); Li (-1.08, 4.66, 0.01); F (-2.57, 4.44, 0.01); Li (-3.41, 2.86, -0.03); F (-4.83, 2.32, -0.10); Li (-5.97, 1.71, -0.09); F (-1.88, -1.83, -0.11); Li (-5.18, -1.74, 0.06); F (-4.45, -3.15, -0.06); Li (-2.66, -3.25, 0.05); F (5.29, -1.75, -0.08); Li (1.91, -1.70, 0.15); F (2.60, -3.20, -0.04); Li (4.36, -3.24, -0.02)

Relaxed: Li13F13
Energy released: 11.5 eV, ±2%

Relaxed positions (Å):
F -6.39 -0.98 -0.76
Li -4.42 -0.50 -0.98
F -2.66 -0.05 -1.06
Li -1.05 0.59 -0.15
F 0.65 1.16 0.38
Li 2.58 0.99 0.40
F 3.97 0.39 -0.64
Li 5.92 -0.16 -0.62
F 6.44 1.50 -0.53
Li 4.82 1.96 -0.26
F 3.41 2.65 0.66
Li 2.38 3.93 1.11
F 0.73 4.18 1.08
Li -0.18 2.83 0.55
F -1.78 2.27 -0.03
Li -3.22 1.71 -0.82
F -4.97 1.30 -0.94
Li -6.57 0.73 -0.83
F -0.89 -1.07 0.69
Li -5.72 -2.43 -0.13
F -4.04 -2.17 -0.17
Li -2.33 -1.61 -0.11
F 5.54 -1.71 0.07
Li 0.74 -0.55 1.16
F 2.44 -0.71 1.26
Li 3.93 -1.18 0.36

# Snake of single atoms of Si, Si12

Start (Å):
Si (-0.09, 0.00, 0.06); Si (1.32, 1.92, 0.04); Si (3.10, 3.09, 0.07); Si (4.75, 1.64, -0.01); Si (6.04, -0.28, -0.05); Si (7.31, -2.27, 0.11); Si (9.35, -3.06, 0.01); Si (10.92, -1.43, -0.01); Si (12.01, 0.58, -0.03); Si (13.47, 2.51, 0.05); Si (15.50, 2.80, 0.06); Si (17.02, 1.02, 0.02)

Relaxed: Si12
Energy released: 14.6 eV, ±2%

Relaxed positions (Å):
Si 5.34 0.02 -0.78
Si 6.59 0.03 1.21
Si 7.31 2.16 0.60
Si 7.45 0.87 -1.49
Si 8.88 -1.13 -2.08
Si 7.00 -1.70 -0.81
Si 7.41 -2.19 1.48
Si 9.31 -1.47 0.27
Si 9.34 0.81 0.10
Si 9.61 2.80 1.42
Si 11.42 4.04 0.91
Si 11.04 2.29 -0.50

# Table of single atoms of B and N, B18N4

Start (Å):
B (-3.32, -2.20, 0.03); B (-1.66, -2.10, 0.02); B (-0.21, -2.17, -0.05); B (1.32, -2.08, -0.05); B (2.89, -2.30, -0.03); B (3.25, -0.94, -0.04); B (3.27, 0.58, -0.11); B (3.32, 2.13, -0.08); B (1.77, 2.18, 0.02); B (0.00, 2.16, -0.01); B (-1.34, 2.23, 0.07); B (-3.02, 2.17, 0.05); B (-3.23, 0.95, -0.03); B (-3.25, -0.71, -0.10); N (-3.41, -2.13, -1.58); N (-3.25, -2.23, -3.18); B (-3.28, 2.07, -1.56); B (-3.25, 2.28, -3.32); N (3.20, -2.24, -1.54); N (3.23, -2.13, -3.24); B (3.31, 2.24, -1.58); B (3.27, 2.06, -3.19)

Relaxed: B18N4
Energy released: 722 kcal/mol, ±2%

Relaxed positions (Å):
B -2.59 -0.86 -2.78
B -1.13 -1.50 -2.64
B 0.14 -1.21 -1.89
B 1.59 -1.13 -1.12
B 3.06 -1.82 -1.22
B 2.90 -0.77 -0.09
B 2.75 0.41 1.10
B 2.52 1.63 2.05
B 1.25 2.54 2.10
B -0.04 2.41 1.25
B -1.32 2.50 0.27
B -2.56 2.80 -0.59
B -1.80 1.35 -1.12
B -1.35 -0.13 -1.68
N -3.81 -1.73 -2.78
N -4.71 -2.38 -2.84
B -3.23 2.06 -1.76
B -2.83 0.69 -2.37
N 3.78 -2.73 -1.99
N 4.35 -3.47 -2.61
B 1.19 1.18 1.10
B 1.45 -0.02 0.10

Heated to 2200 K, 1.5 ps at each temperature: B18N2 and N2